Conformers, computed (gas phase, atoms numbered as in the SMILES, hydrogens last, from a machine-learned potential, ±0.004 eV)

C=CCN/C=C/CC(=O)O:

conformer: shape, relative energy (eV)
1: C1-C2-C3-N4 -120°; C2-C3-N4-C5 180°; C3-N4-C5-C6 13°; C5-C6-C7-C8 130°; C6-C7-C8-O9 12°, 0.000
2: C1-C2-C3-N4 120°; C2-C3-N4-C5 -177°; C3-N4-C5-C6 -13°; C5-C6-C7-C8 -115°; C6-C7-C8-O9 114°, 0.009
3: C1-C2-C3-N4 124°; C2-C3-N4-C5 70°; C3-N4-C5-C6 15°; C5-C6-C7-C8 122°; C6-C7-C8-O9 6°, 0.019
4: C1-C2-C3-N4 -11°; C2-C3-N4-C5 -179°; C3-N4-C5-C6 -12°; C5-C6-C7-C8 110°; C6-C7-C8-O9 -114°, 0.031
5: C1-C2-C3-N4 1°; C2-C3-N4-C5 73°; C3-N4-C5-C6 9°; C5-C6-C7-C8 111°; C6-C7-C8-O9 -108°, 0.035

C=CCN/C=C\CC(=O)O:

1: C1-C2-C3-N4 -2°; C2-C3-N4-C5 -76°; C3-N4-C5-C6 169°; C5-C6-C7-C8 -73°; C6-C7-C8-O9 81°; hydrogen bond N4-H···O9 2.14 Å, 0.000
2: C1-C2-C3-N4 -125°; C2-C3-N4-C5 68°; C3-N4-C5-C6 168°; C5-C6-C7-C8 -73°; C6-C7-C8-O9 82°; hydrogen bond N4-H···O9 2.11 Å, 0.031
3: C1-C2-C3-N4 121°; C2-C3-N4-C5 165°; C3-N4-C5-C6 165°; C5-C6-C7-C8 -72°; C6-C7-C8-O9 83°; hydrogen bond N4-H···O9 2.13 Å, 0.038
4: C1-C2-C3-N4 0°; C2-C3-N4-C5 82°; C3-N4-C5-C6 -168°; C5-C6-C7-C8 -70°; C6-C7-C8-O9 86°; hydrogen bond N4-H···O9 2.12 Å, 0.052
5: C1-C2-C3-N4 -5°; C2-C3-N4-C5 157°; C3-N4-C5-C6 156°; C5-C6-C7-C8 69°; C6-C7-C8-O9 -88°; hydrogen bond N4-H···O9 2.19 Å, 0.067

C=CCN/C=C/CC(C)=O:

1: C1-C2-C3-N4 120°; C2-C3-N4-C5 -179°; C3-N4-C5-C6 -12°; C5-C6-C7-C8 113°; C6-C7-C8-C9 -79°, 0.000
2: C1-C2-C3-N4 -120°; C2-C3-N4-C5 179°; C3-N4-C5-C6 13°; C5-C6-C7-C8 117°; C6-C7-C8-C9 -80°, 0.008
3: C1-C2-C3-N4 119°; C2-C3-N4-C5 -178°; C3-N4-C5-C6 -14°; C5-C6-C7-C8 -109°; C6-C7-C8-C9 -61°, 0.028
4: C1-C2-C3-N4 10°; C2-C3-N4-C5 178°; C3-N4-C5-C6 14°; C5-C6-C7-C8 130°; C6-C7-C8-C9 -166°, 0.038
5: C1-C2-C3-N4 122°; C2-C3-N4-C5 71°; C3-N4-C5-C6 15°; C5-C6-C7-C8 116°; C6-C7-C8-C9 -81°, 0.040